Conformers (computed, gas phase, atoms numbered as in the SMILES, hydrogens last, ±0.4 kJ/mol)

C=C[C@@H](C[C@@H](C=C)C(N)=O)c1ccc(C)cc1:

conformer,shape,energy above the lowest (kJ/mol)
1,C1-C2-C3-C4 -4°; C2-C3-C4-C5 -177°; C3-C4-C5-C6 64°; C4-C5-C6-C7 -125°; C4-C5-C8-N9 -160°,0.0
2,C1-C2-C3-C4 116°; C2-C3-C4-C5 -63°; C3-C4-C5-C6 178°; C4-C5-C6-C7 -118°; C4-C5-C8-N9 132°,3.6
3,C1-C2-C3-C4 113°; C2-C3-C4-C5 177°; C3-C4-C5-C6 154°; C4-C5-C6-C7 -119°; C4-C5-C8-N9 129°,3.8
4,C1-C2-C3-C4 106°; C2-C3-C4-C5 -68°; C3-C4-C5-C6 172°; C4-C5-C6-C7 8°; C4-C5-C8-N9 -82°,6.6
5,C1-C2-C3-C4 123°; C2-C3-C4-C5 -54°; C3-C4-C5-C6 -49°; C4-C5-C6-C7 -118°; C4-C5-C8-N9 -154°,6.9

CC[C@H](O)C(=O)OC[N+](=O)[O-]:

conformer,shape,energy above the lowest (kJ/mol)
1,C1-C2-C3-O4 61°; C2-C3-O4-H18 -108°; C2-C3-C5-O6 111°; C3-C5-O7-C8 178°; C5-O7-C8-N9 -81°; hydrogen bond O4-H···O6 2.13 Å,0.0
2,C1-C2-C3-O4 -60°; C2-C3-O4-H18 -102°; C2-C3-C5-O6 107°; C3-C5-O7-C8 173°; C5-O7-C8-N9 -79°; hydrogen bond O4-H···O6 2.14 Å,0.5
3,C1-C2-C3-O4 -167°; C2-C3-O4-H18 -95°; C2-C3-C5-O6 99°; C3-C5-O7-C8 176°; C5-O7-C8-N9 -78°; hydrogen bond O4-H···O6 2.17 Å,4.2
4,C1-C2-C3-O4 60°; C2-C3-O4-H18 -68°; C2-C3-C5-O6 -70°; C3-C5-O7-C8 179°; C5-O7-C8-N9 81°,9.7
5,C1-C2-C3-O4 -62°; C2-C3-O4-H18 -175°; C2-C3-C5-O6 -35°; C3-C5-O7-C8 172°; C5-O7-C8-N9 -79°,9.9

CN(C)c1nc(S)cc(Cc2ccccc2)n1:

conformer,shape,energy above the lowest (kJ/mol)
1,C1-N2-C4-N5 13°; N5-C6-S7-H24 2°; C8-C9-C10-C11 -16°; C9-C10-C11-C12 98°,0.0
2,C1-N2-C4-N5 168°; N5-C6-S7-H24 1°; C8-C9-C10-C11 -93°; C9-C10-C11-C12 -69°,0.4
3,C1-N2-C4-N5 -12°; N5-C6-S7-H24 1°; C8-C9-C10-C11 97°; C9-C10-C11-C12 -101°,0.5
4,C1-N2-C4-N5 12°; N5-C6-S7-H24 0°; C8-C9-C10-C11 -87°; C9-C10-C11-C12 -68°,0.5
5,C1-N2-C4-N5 -10°; N5-C6-S7-H24 0°; C8-C9-C10-C11 -84°; C9-C10-C11-C12 -61°,0.9

C[C@H](c1ccnc(C(N)=O)n1)[C@H]1CCC[C@H](N(C)C)C1:

conformer,shape,energy above the lowest (kJ/mol)
1,C1-C2-C3-C4 119°; N6-C7-C8-N9 1°; C7-C8-N9-H27 179°; C1-C2-C12-C13 -178°; C15-C16-N17-C18 56°; C2 on C12 axial; N17 on C16 equatorial,0.0
2,C1-C2-C3-C4 122°; N6-C7-C8-N9 -180°; C7-C8-N9-H27 0°; C1-C2-C12-C13 -176°; C15-C16-N17-C18 161°; C2 on C12 axial; N17 on C16 equatorial,2.6
3,C1-C2-C3-C4 -52°; N6-C7-C8-N9 180°; C7-C8-N9-H27 -1°; C1-C2-C12-C13 -179°; C15-C16-N17-C18 55°; C2 on C12 axial; N17 on C16 equatorial,4.7
4,C1-C2-C3-C4 115°; N6-C7-C8-N9 -1°; C7-C8-N9-H27 -180°; C1-C2-C12-C13 -178°; C15-C16-N17-C18 -48°,15.1
5,C1-C2-C3-C4 112°; N6-C7-C8-N9 -3°; C7-C8-N9-H27 3°; C1-C2-C12-C13 -179°; C15-C16-N17-C18 -59°,15.4

C[C@H](c1ccnc(C(N)=O)n1)[C@@H]1CCC[C@@H](N(C)C)C1:

conformer,shape,energy above the lowest (kJ/mol)
1,C1-C2-C3-C4 105°; N6-C7-C8-N9 -5°; C7-C8-N9-H27 177°; C1-C2-C12-C13 -58°; C15-C16-N17-C18 -63°,0.0
2,C1-C2-C3-C4 -65°; N6-C7-C8-N9 3°; C7-C8-N9-H27 -178°; C1-C2-C12-C13 -57°; C15-C16-N17-C18 -56°,4.6
3,C1-C2-C3-C4 113°; N6-C7-C8-N9 176°; C7-C8-N9-H27 176°; C1-C2-C12-C13 -56°; C15-C16-N17-C18 -61°,5.6
4,C1-C2-C3-C4 -51°; N6-C7-C8-N9 4°; C7-C8-N9-H27 -177°; C1-C2-C12-C13 -57°; C15-C16-N17-C18 -159°,6.5
5,C1-C2-C3-C4 -67°; N6-C7-C8-N9 -1°; C7-C8-N9-H27 0°; C1-C2-C12-C13 -61°; C15-C16-N17-C18 -74°; C2 on C12 equatorial; N17 on C16 axial,7.2

CC(=O)O[C@H](CN)B(O)O:

conformer,shape,energy above the lowest (kJ/mol)
1,C1-C2-O4-C5 -179°; C2-O4-C5-C6 -81°; O4-C5-C6-N7 173°; C5-C6-N7-H17 -74°; O4-C5-B8-O9 165°; hydrogen bond O9-H···N7 1.98 Å,0.0
2,C1-C2-O4-C5 171°; C2-O4-C5-C6 -160°; O4-C5-C6-N7 63°; C5-C6-N7-H17 175°; O4-C5-B8-O9 -57°; hydrogen bond O9-H···O3 1.87 Å,4.2
3,C1-C2-O4-C5 177°; C2-O4-C5-C6 -100°; O4-C5-C6-N7 59°; C5-C6-N7-H17 50°; O4-C5-B8-O9 -2°,11.1
4,C1-C2-O4-C5 175°; C2-O4-C5-C6 -167°; O4-C5-C6-N7 -61°; C5-C6-N7-H17 -168°; O4-C5-B8-O9 148°; hydrogen bond O10-H···O3 1.90 Å,11.6
5,C1-C2-O4-C5 -179°; C2-O4-C5-C6 116°; O4-C5-C6-N7 174°; C5-C6-N7-H17 -59°; O4-C5-B8-O9 -96°,23.8